Geometry (computed, isolated molecules, Å, at the energy minimum):

**CC/C(O)=C\Cl, C4H7ClO**

Rotational constants (GHz): 4.221, 1.853, 1.388

13
CC/C(O)=C\Cl
C -0.313 0.452 -1.615
C 0.144 -0.636 -0.645
C -0.114 -0.248 0.770
O -1.438 -0.359 1.093
C 0.784 0.196 1.653
Cl 2.458 0.381 1.275
H -1.372 0.666 -1.484
H 0.246 1.371 -1.444
H -0.150 0.141 -2.645
H -0.400 -1.561 -0.838
H 1.205 -0.836 -0.772
H -1.576 -0.046 1.991
H 0.526 0.479 2.662

**CC/C(O)=C/OC, C5H10O2**

Rotational constants (GHz): 5.993, 1.323, 1.219

17
CC/C(O)=C/OC
C -2.538 0.475 0.463
C -1.182 0.978 0.951
C -0.089 0.006 0.675
O -0.258 -1.205 1.279
C 0.983 0.257 -0.081
O 1.956 -0.712 -0.200
C 2.458 -0.821 -1.520
H -2.787 -0.471 0.938
H -3.323 1.193 0.697
H -2.524 0.320 -0.615
H -0.928 1.924 0.473
H -1.224 1.158 2.027
H 0.507 -1.742 1.043
H 1.159 1.208 -0.563
H 3.254 -1.559 -1.499
H 2.862 0.135 -1.858
H 1.675 -1.142 -2.209

**CC/C(O)=C\OC, C5H10O2**

Rotational constants (GHz): 4.359, 1.571, 1.258

17
CC/C(O)=C\OC
C 1.368 0.548 -2.009
C 1.130 0.721 -0.510
C 0.676 -0.544 0.132
O 1.675 -1.485 0.194
C -0.563 -0.793 0.561
O -1.578 0.114 0.388
C -2.323 0.320 1.575
H 2.090 -0.245 -2.195
H 1.750 1.468 -2.447
H 0.438 0.289 -2.513
H 0.379 1.486 -0.331
H 2.057 1.032 -0.023
H 1.315 -2.305 0.542
H -0.841 -1.742 1.013
H -3.151 0.975 1.320
H -2.715 -0.626 1.957
H -1.707 0.787 2.346

**CC/C(O)=C/[S@@](C)=O, C5H10O2S**

Rotational constants (GHz): 3.846, 0.940, 0.880

18
CC/C(O)=C/[S@@](C)=O
C -0.525 -1.083 2.628
C 0.511 -0.391 1.745
C 0.036 -0.264 0.333
O -0.133 -1.447 -0.268
C -0.214 0.926 -0.251
S -0.880 1.056 -1.870
C 0.656 1.246 -2.783
O -1.389 -0.309 -2.241
H -1.438 -0.493 2.683
H -0.775 -2.061 2.225
H -0.140 -1.213 3.638
H 0.752 0.598 2.132
H 1.432 -0.977 1.731
H -0.609 -1.286 -1.119
H -0.108 1.850 0.297
H 1.134 2.173 -2.471
H 1.290 0.389 -2.569
H 0.399 1.287 -3.839

**CC/C(O)=C\[S@@](C)=O, C5H10O2S**

Rotational constants (GHz): 2.943, 0.983, 0.860

18
CC/C(O)=C\[S@@](C)=O
C 0.401 -2.648 0.417
C 0.556 -1.465 -0.537
C -0.638 -0.570 -0.496
O -1.727 -1.190 -1.018
C -0.697 0.678 -0.005
S 0.679 1.433 0.786
C 0.524 3.024 -0.034
O 0.319 1.677 2.204
H 0.316 -2.300 1.445
H 1.269 -3.302 0.349
H -0.486 -3.229 0.175
H 0.665 -1.825 -1.562
H 1.445 -0.891 -0.288
H -2.495 -0.619 -0.926
H -1.631 1.231 0.030
H 1.294 3.670 0.380
H 0.667 2.896 -1.105
H -0.462 3.431 0.186

**CC/C(O)=C\c1ccc(N)cc1, C10H13NO**

Rotational constants (GHz): 2.216, 0.464, 0.397

25
CC/C(O)=C\c1ccc(N)cc1
C -0.701 -3.338 0.062
C -0.046 -2.327 1.001
C 1.281 -1.858 0.507
O 2.206 -2.867 0.593
C 1.605 -0.636 0.058
C 0.704 0.513 -0.103
C -0.590 0.408 -0.622
C -1.409 1.520 -0.758
C -0.954 2.788 -0.398
N -1.796 3.903 -0.479
C 0.346 2.911 0.096
C 1.154 1.794 0.235
H -0.052 -4.198 -0.086
H -1.646 -3.688 0.473
H -0.898 -2.894 -0.914
H 0.122 -2.798 1.972
H -0.695 -1.469 1.159
H 3.041 -2.551 0.240
H 2.650 -0.456 -0.181
H -0.957 -0.555 -0.948
H -2.408 1.406 -1.160
H -2.527 3.814 -1.164
H -1.307 4.776 -0.585
H 0.720 3.887 0.378
H 2.157 1.914 0.625